Computed conformers (gas phase, atoms numbered as in the SMILES, hydrogens last, from a machine-learned potential, ±0.1 kcal/mol):

C(=N/c1ccccc1)/C1CCCCC1:

| conformer | shape | energy above the lowest (kcal/mol) |
| --- | --- | --- |
| 1 | C1-N2-C3-C4 88°; N2-C1-C9-C10 -142°; C1 on C9 axial | 0.00 |
| 2 | C1-N2-C3-C4 -92°; N2-C1-C9-C10 119°; C1 on C9 axial | 0.10 |
| 3 | C1-N2-C3-C4 -84°; N2-C1-C9-C10 -122° | 3.68 |
| 4 | C1-N2-C3-C4 93°; N2-C1-C9-C10 -135° | 4.09 |
| 5 | C1-N2-C3-C4 78°; N2-C1-C9-C10 117° | 4.27 |

C(=N/c1ccccc1)/[C@@H]1CCCCN1:

| conformer | shape | energy above the lowest (kcal/mol) |
| --- | --- | --- |
| 1 | C1-N2-C3-C4 -102°; N2-C1-C9-C10 -103°; C1 on C9 equatorial | 0.00 |
| 2 | C1-N2-C3-C4 96°; N2-C1-C9-C10 -105°; C1 on C9 equatorial | 0.03 |
| 3 | C1-N2-C3-C4 -82°; N2-C1-C9-C10 -116°; C1 on C9 equatorial | 0.13 |
| 4 | C1-N2-C3-C4 -83°; N2-C1-C9-C10 -122°; C1 on C9 equatorial | 0.17 |
| 5 | C1-N2-C3-C4 -81°; N2-C1-C9-C10 -87°; C1 on C9 equatorial | 1.42 |

C(=N\c1ccccc1)/[C@@H]1CCCCN1:

| conformer | shape | energy above the lowest (kcal/mol) |
| --- | --- | --- |
| 1 | C1-N2-C3-C4 -47°; N2-C1-C9-C10 -116°; C1 on C9 equatorial | 0.00 |
| 2 | C1-N2-C3-C4 -137°; N2-C1-C9-C10 -119°; C1 on C9 equatorial | 0.06 |
| 3 | C1-N2-C3-C4 -49°; N2-C1-C9-C10 101°; C1 on C9 equatorial | 1.04 |
| 4 | C1-N2-C3-C4 -49°; N2-C1-C9-C10 -33°; C1 on C9 equatorial | 1.31 |
| 5 | C1-N2-C3-C4 -134°; N2-C1-C9-C10 131° | 5.05 |

C(=N/c1ccccc1)/[C@@H]1CCCc2cscc2S1:

| conformer | shape | energy above the lowest (kcal/mol) |
| --- | --- | --- |
| 1 | C1-N2-C3-C4 122°; N2-C1-C9-C10 -126° | 0.00 |
| 2 | C1-N2-C3-C4 -64°; N2-C1-C9-C10 -128° | 0.01 |
| 3 | C1-N2-C3-C4 117°; N2-C1-C9-C10 -131° | 0.82 |

C(=N\c1ccccc1)/[C@@H]1CCCc2cscc2S1:

| conformer | shape | energy above the lowest (kcal/mol) |
| --- | --- | --- |
| 1 | C1-N2-C3-C4 137°; N2-C1-C9-C10 11° | 0.00 |
| 2 | C1-N2-C3-C4 -136°; N2-C1-C9-C10 -112° | 0.95 |
| 3 | C1-N2-C3-C4 45°; N2-C1-C9-C10 -123° | 1.14 |
| 4 | C1-N2-C3-C4 47°; N2-C1-C9-C10 10° | 2.09 |
| 5 | C1-N2-C3-C4 136°; N2-C1-C9-C10 10° | 2.45 |

C(=N/c1ccccc1)/[C@@H]1CCNS1:

| conformer | shape | energy above the lowest (kcal/mol) |
| --- | --- | --- |
| 1 | C1-N2-C3-C4 -68°; N2-C1-C9-C10 -143° | 0.00 |
| 2 | C1-N2-C3-C4 77°; N2-C1-C9-C10 -129° | 0.71 |
| 3 | C1-N2-C3-C4 -99°; N2-C1-C9-C10 43° | 3.95 |